Reaction enthalpies from bond strengths (calculated, gas phase, 298.15 K, bond dissociation enthalpies in kcal/mol, ±0.6 kcal/mol)

COC(=O)c1ccc(C(=O)OC)nn1 + hydrogen peroxide (OO) -> COC(=O)O + COC(=O)c1ccc(O)nn1; broken C-C in COC(=O)c1ccc(C(=O)OC)nn1 101.0, O-O in hydrogen peroxide (OO) 50.1; formed C-O in COC(=O)O 111.9, C-O in COC(=O)c1ccc(O)nn1 116.8; ΔH 151.1 - 228.7 = -77.6 kcal/mol